Heats of reaction, computed (gas phase, 298.15 K, from a machine-learned potential, ±0.03 eV)

reaction: ΔH (eV), ΔG (eV)
CSCC1CCC1 + ClCl → CSCC1CC(Cl)C1 + Cl: -1.393, -1.370
CSCC1CCC1 + C → CC1CCC1 + CSC: 0.159, 0.092
O=C(CC1CC1)NCS + O → NCS + O=C(O)CC1CC1: 0.264, 0.179
O=C(CC1CC1)NCS + C → CCC1CC1 + O=CNCS: 0.423, 0.321
N#Cc1cc(C(N)=O)no1 + O → NC(=O)c1cc(C(N)=O)on1: -1.024, -0.546
N#Cc1cc(C(N)=O)no1 + C → C#N + Cc1cc(C(N)=O)no1: -0.055, -0.090
NCc1ccc2nc(F)[nH]c2c1 + O[N+](=O)[O-] → NCc1ccc2nc(F)[nH]c2c1[N+](=O)[O-] + O: -1.320, -1.216
NCc1ccc2nc(F)[nH]c2c1 + ClCl → NCc1cc2[nH]c(F)nc2cc1Cl + Cl: -1.259, -1.220
CC(O)(O)C(F)(F)F + C → CC + OC(O)C(F)(F)F: 0.390, 0.336
CC(O)(O)C(F)(F)F + ClCl → OC(O)(CCl)C(F)(F)F + Cl: -1.118, -1.088
O=C(NCC1CC1)OCc1ccccc1 + O[N+](=O)[O-] → O=C(NCC1CC1)OCc1ccccc1[N+](=O)[O-] + O: -1.211, -1.138
O=C(NCC1CC1)OCc1ccccc1 + O → O=C(O)NCC1CC1 + OCc1ccccc1: 0.171, 0.045
CCc1csc(C)n1 + C → CC + Cc1csc(C)n1: 0.113, 0.078
CCc1csc(C)n1 + ClCl → CCc1nc(C)sc1Cl + Cl: -1.094, -1.074